Calculated geometry and vibrations (isolated molecules, Å, at the energy minimum)

COC(=O)[C@@H]1C[C@@H](/C=N/O)S1, C6H9NO3S

Vibrational wavenumbers, cm⁻¹: 34, 44, 78, 112, 152, 171, 191, 218, 257, 299, 358, 374, 417, 474, 513, 585, 652, 704, 766, 827, 863, 933, 959, 974, 988, 1047, 1072, 1155, 1163, 1176, 1186, 1216, 1229, 1245, 1278, 1297, 1336, 1386, 1451, 1477, 1480, 1497, 1508, 1692, 1790, 3068, 3075, 3117, 3123, 3124, 3142, 3151, 3183, 3843
Zero-point energy: 4.181 eV
Entropy at 298.15 K (vibrations below 60 cm^-1 counted as 60): 451.8 J/(mol K)
Rotational constants (GHz): 2.999, 0.403, 0.387

20
COC(=O)[C@@H]1C[C@@H](/C=N/O)S1
C 0.17 1.00 0.56
C -1.61 -2.03 1.07
C 1.10 1.31 -0.58
S -1.47 0.51 -0.10
H -2.83 -4.72 0.95
H -0.32 -1.60 -0.56
H 1.38 -0.80 1.02
O 1.84 0.52 -1.11
H 1.46 2.32 -2.96
C -0.71 -1.12 0.33
H 2.80 2.83 -1.91
H -2.05 -1.71 2.01
C 1.74 2.95 -2.11
O -2.72 -3.89 1.42
H 1.50 3.99 -2.31
H 0.13 1.83 1.26
C 0.38 -0.40 1.16
N -1.86 -3.18 0.58
H 0.12 -0.40 2.21
O 0.96 2.59 -0.96

COC(=O)[C@@H]1C[C@H](C[C@@H](O)C(C)=O)C[C@@]1(O)NC(C)=O, C13H21NO6

Vibrational wavenumbers, cm⁻¹: 9, 15, 25, 42, 60, 72, 80, 96, 99, 115, 119, 138, 155, 163, 189, 242, 254, 259, 276, 322, 332, 345, 351, 383, 420, 443, 456, 468, 500, 522, 559, 572, 579, 606, 619, 644, 663, 709, 763, 777, 798, 834, 849, 882, 905, 930, 954, 979, 982, 1006, 1017, 1037, 1052, 1060, 1066, 1069, 1095, 1108, 1142, 1164, 1185, 1188, 1205, 1218, 1222, 1242, 1260, 1288, 1292, 1302, 1309, 1316, 1332, 1337, 1353, 1372, 1383, 1398, 1402, 1408, 1421, 1446, 1470, 1477, 1481, 1486, 1487, 1495, 1496, 1497, 1500, 1506, 1550, 1730, 1760, 1764, 2982, 3023, 3036, 3048, 3054, 3056, 3066, 3069, 3087, 3094, 3120, 3126, 3131, 3151, 3153, 3164, 3169, 3186, 3556, 3707, 3734
Zero-point energy: 9.340 eV
Entropy at 298.15 K (vibrations below 60 cm^-1 counted as 60): 647.6 J/(mol K)
Rotational constants (GHz): 0.467, 0.208, 0.159

41
COC(=O)[C@@H]1C[C@H](C[C@@H](O)C(C)=O)C[C@@]1(O)NC(C)=O
O -0.10 2.81 -1.73
C -2.13 0.21 2.82
H -2.01 0.25 3.91
H -0.51 -1.19 2.75
H -2.63 -2.23 4.00
C -3.26 -0.77 2.55
C 3.18 -1.35 -1.32
H 1.94 -0.37 -2.61
N 1.99 -0.81 -1.70
H 5.11 -1.81 -2.09
H -3.37 1.39 1.99
H -2.03 0.89 -0.45
O 1.06 1.52 -3.15
H 2.55 0.30 0.47
H -0.66 1.58 0.41
C -0.81 -0.28 2.22
H -0.52 -0.25 -2.03
H -4.06 -2.68 3.03
H 4.01 -1.11 -3.30
H 0.24 -2.15 -0.34
H -1.68 -1.23 0.51
O 3.48 -1.50 -0.14
C -3.10 -2.19 3.02
C 4.08 -1.78 -2.45
C -1.00 0.71 -0.14
H -2.44 -2.72 2.33
H 3.79 -2.78 -2.77
C 0.36 1.64 -2.17
C 1.12 -0.23 -0.69
O 1.80 0.76 0.06
C 0.35 3.95 -2.48
H 1.44 4.00 -2.46
H -0.08 4.81 -1.98
H -0.05 0.47 2.42
C -0.08 0.47 -1.33
C 0.46 -1.24 0.23
H 0.02 3.88 -3.51
H 1.13 -1.52 1.05
C -0.85 -0.56 0.72
O -2.47 1.48 2.34
O -4.25 -0.39 1.96

COC(=O)[C@@H]1C[C@@H](CN)[C@@H]2CC[C@H](Sc3ccccn3)[C@]2(Br)C1, C17H23BrN2O2S

Vibrational wavenumbers, cm⁻¹: 9, 18, 36, 39, 55, 69, 76, 89, 111, 128, 142, 153, 162, 169, 183, 195, 208, 219, 267, 274, 285, 301, 323, 371, 378, 404, 414, 424, 450, 467, 486, 496, 550, 613, 627, 642, 667, 739, 746, 756, 769, 776, 788, 814, 830, 855, 879, 888, 904, 924, 942, 955, 980, 985, 1001, 1005, 1007, 1019, 1040, 1049, 1061, 1063, 1075, 1097, 1111, 1114, 1121, 1132, 1153, 1162, 1170, 1186, 1189, 1196, 1213, 1227, 1232, 1259, 1266, 1275, 1284, 1299, 1302, 1309, 1312, 1323, 1336, 1347, 1350, 1362, 1377, 1391, 1397, 1423, 1431, 1450, 1478, 1479, 1492, 1493, 1496, 1502, 1508, 1515, 1520, 1604, 1631, 1659, 1789, 2980, 2994, 3020, 3045, 3054, 3065, 3068, 3071, 3072, 3089, 3094, 3094, 3102, 3108, 3128, 3147, 3177, 3180, 3189, 3203, 3217, 3509, 3598
Zero-point energy: 10.447 eV
Entropy at 298.15 K (vibrations below 60 cm^-1 counted as 60): 673.6 J/(mol K)
Rotational constants (GHz): 0.301, 0.125, 0.108

46
COC(=O)[C@@H]1C[C@@H](CN)[C@@H]2CC[C@H](Sc3ccccn3)[C@]2(Br)C1
H -0.98 -0.19 2.24
C 2.25 -1.92 2.57
C 0.08 -0.20 -0.47
H 0.06 1.93 -2.26
H -1.58 -1.77 -4.56
C -1.98 1.65 -1.56
H -3.14 -0.12 -1.78
H 1.31 -5.00 2.96
C 1.92 -4.12 3.10
Br 1.45 -0.60 -1.83
C -2.05 -0.88 0.46
H -2.67 -0.00 0.66
O 0.71 4.09 -1.38
C 3.03 -4.15 3.92
S 1.79 -0.46 1.71
H -1.17 -1.70 -1.34
H -1.06 -1.94 2.12
H 0.83 5.58 0.07
C -0.46 3.56 -1.01
N -2.01 -1.51 -3.69
C 3.78 -2.98 4.07
C 3.39 -1.85 3.38
H -2.53 1.88 -0.64
H -2.44 2.24 -2.35
C -2.08 0.16 -1.89
C -0.53 2.09 -1.36
C 0.88 5.47 -1.01
H 0.11 6.08 -1.47
H -2.25 0.60 -3.98
H 3.94 -0.92 3.46
H -0.48 1.49 0.70
H -0.65 0.04 -3.50
H 0.60 -2.06 0.46
C -0.96 -1.03 1.54
H 4.66 -2.96 4.70
H -3.01 -1.63 -3.81
H 1.12 1.63 -0.02
H -2.71 -1.74 0.41
C -1.31 -0.71 -0.89
C 0.36 -1.04 0.78
C 0.10 1.30 -0.21
H 3.31 -5.06 4.44
C -1.71 -0.12 -3.35
H 1.86 5.75 -1.38
O -1.32 4.18 -0.44
N 1.52 -3.03 2.43

COC(=O)[C@@H]1C[C@@H](CN)[C@H]2CC[C@H](Sc3ccccn3)[C@@]2(Br)C1, C17H23BrN2O2S

Vibrational wavenumbers, cm⁻¹: 25, 44, 46, 61, 63, 68, 88, 100, 116, 130, 133, 151, 162, 170, 181, 196, 228, 253, 260, 286, 301, 315, 356, 357, 380, 405, 408, 428, 449, 472, 487, 541, 579, 610, 626, 648, 665, 713, 737, 744, 747, 770, 800, 815, 824, 850, 879, 884, 888, 905, 928, 937, 953, 980, 1000, 1003, 1007, 1014, 1036, 1051, 1060, 1063, 1087, 1101, 1109, 1113, 1123, 1151, 1158, 1168, 1171, 1183, 1184, 1192, 1201, 1218, 1242, 1252, 1264, 1272, 1273, 1294, 1302, 1309, 1316, 1321, 1326, 1348, 1359, 1364, 1385, 1396, 1402, 1410, 1422, 1450, 1475, 1479, 1484, 1491, 1495, 1496, 1498, 1506, 1515, 1603, 1631, 1666, 1788, 3021, 3025, 3031, 3036, 3044, 3046, 3060, 3063, 3069, 3073, 3097, 3108, 3109, 3112, 3136, 3145, 3176, 3178, 3188, 3202, 3217, 3501, 3587
Zero-point energy: 10.451 eV
Entropy at 298.15 K (vibrations below 60 cm^-1 counted as 60): 667.2 J/(mol K)
Rotational constants (GHz): 0.372, 0.122, 0.107

46
COC(=O)[C@@H]1C[C@@H](CN)[C@H]2CC[C@H](Sc3ccccn3)[C@@]2(Br)C1
C 0.66 0.78 5.20
S -1.95 -1.61 -0.81
H -0.03 1.08 -2.60
H -0.41 0.90 5.07
C 1.56 2.43 0.74
C -0.55 -4.84 -2.54
H -1.53 -6.34 -3.71
H 0.43 -5.30 -2.59
C -0.07 -0.05 0.49
C 1.32 -0.06 1.13
H 2.27 2.31 -0.08
H -3.75 -5.18 -3.54
O 0.58 2.63 3.36
H 1.49 1.15 -1.73
C 0.14 2.48 0.18
H -3.88 -3.05 -2.25
H 2.82 1.19 1.96
C -1.64 -5.41 -3.16
H 0.21 -2.18 0.01
H 0.88 -0.12 5.77
C -0.04 3.62 -0.83
H 1.38 -0.85 1.87
C 1.76 1.29 1.73
H -1.34 1.19 -0.68
H 0.13 -1.28 -2.58
C -2.87 -4.77 -3.06
C 0.56 -0.83 -1.69
C -0.27 1.15 -0.44
N 0.10 4.97 -0.30
C -1.79 -3.09 -1.75
C 1.12 1.59 3.07
H 2.04 -0.30 0.34
H -1.03 3.53 -1.28
N -0.60 -3.69 -1.84
H 1.07 1.66 5.69
Br -1.40 -0.03 1.93
H 1.59 -1.17 -1.63
H 1.03 5.12 0.05
H 1.79 3.37 1.23
C -0.21 -1.27 -0.43
O 1.29 0.58 3.93
C -2.95 -3.59 -2.35
H -0.53 5.10 0.48
H 0.68 3.50 -1.64
H -0.54 2.67 1.02
C 0.49 0.72 -1.72

COC(=O)[C@@H]1C[C@H](CN)[C@@H]2CC[C@@H](Sc3ccccn3)[C@@]2(Br)C1, C17H23BrN2O2S

Vibrational wavenumbers, cm⁻¹: 24, 39, 48, 63, 73, 78, 105, 115, 127, 143, 155, 161, 170, 170, 192, 194, 213, 234, 277, 284, 296, 326, 355, 372, 395, 405, 416, 443, 461, 479, 486, 520, 564, 610, 624, 629, 686, 689, 735, 744, 746, 769, 770, 804, 825, 844, 883, 887, 888, 915, 923, 930, 980, 991, 1000, 1003, 1007, 1016, 1039, 1046, 1063, 1073, 1096, 1102, 1113, 1117, 1137, 1151, 1155, 1160, 1170, 1184, 1190, 1200, 1219, 1229, 1245, 1249, 1267, 1273, 1280, 1282, 1304, 1309, 1316, 1322, 1329, 1346, 1364, 1374, 1383, 1392, 1404, 1406, 1441, 1450, 1474, 1479, 1484, 1491, 1491, 1496, 1507, 1508, 1512, 1604, 1630, 1665, 1781, 2958, 3017, 3022, 3035, 3042, 3050, 3062, 3067, 3082, 3109, 3113, 3114, 3117, 3132, 3137, 3145, 3177, 3178, 3188, 3202, 3217, 3504, 3587
Zero-point energy: 10.467 eV
Entropy at 298.15 K (vibrations below 60 cm^-1 counted as 60): 657.7 J/(mol K)
Rotational constants (GHz): 0.422, 0.116, 0.111

46
COC(=O)[C@@H]1C[C@H](CN)[C@@H]2CC[C@@H](Sc3ccccn3)[C@@]2(Br)C1
H -3.45 0.08 -1.74
C 2.41 -4.08 2.87
S 2.12 -1.41 0.02
H -0.61 4.99 2.54
H -1.15 -2.38 1.30
C -0.51 1.89 -2.25
C -0.72 -0.34 -1.16
C -1.43 0.67 -2.07
H 1.65 1.06 -0.64
H -1.50 5.55 1.09
C 2.68 -2.71 1.07
C -1.41 -1.63 -0.74
H 0.18 -0.64 -1.72
C -2.88 1.00 -1.70
N 1.93 -3.09 2.10
C 3.62 -4.71 2.65
C 0.09 2.48 -0.97
C 4.39 -4.30 1.56
H 0.65 -0.97 1.83
H -1.03 2.66 -2.81
O -1.96 3.71 -0.62
H 0.34 1.57 -2.87
H 5.34 -4.77 1.35
H -3.22 2.87 -2.41
C -0.87 3.37 -0.22
H -0.04 -3.10 0.16
H -2.96 1.39 -0.69
H 4.48 -2.94 -0.10
H 0.89 3.17 -1.27
H 3.95 -5.50 3.31
N -3.44 1.92 -2.70
H 1.12 1.83 0.85
Br -1.52 0.71 1.45
O -0.33 3.84 0.91
C 3.92 -3.29 0.75
C 0.77 1.41 -0.09
H -2.07 4.13 1.99
H -1.48 -2.33 -1.57
C 0.48 -1.07 0.76
H -2.43 -1.43 -0.39
C -1.19 4.68 1.68
H -1.50 0.21 -3.06
C -0.55 -2.18 0.42
H 1.78 -4.37 3.70
C -0.11 0.20 0.13
H -4.45 1.85 -2.69

COC(=O)[C@@H]1C[C@H](CN)[C@@H]2CC[C@@H](Sc3ccccn3)[C@]2(Br)C1, C17H23BrN2O2S

Vibrational wavenumbers, cm⁻¹: 24, 27, 37, 44, 60, 70, 85, 105, 107, 126, 136, 153, 165, 166, 178, 192, 205, 238, 252, 271, 305, 324, 328, 344, 372, 390, 405, 430, 445, 468, 487, 519, 544, 624, 629, 668, 714, 722, 738, 747, 751, 769, 770, 816, 839, 860, 888, 892, 914, 920, 930, 938, 976, 980, 1000, 1006, 1011, 1023, 1028, 1043, 1057, 1063, 1082, 1095, 1113, 1122, 1144, 1150, 1153, 1169, 1172, 1184, 1185, 1190, 1205, 1216, 1230, 1242, 1266, 1273, 1282, 1295, 1299, 1309, 1318, 1322, 1323, 1331, 1351, 1360, 1368, 1381, 1411, 1418, 1432, 1450, 1478, 1481, 1490, 1492, 1496, 1504, 1509, 1515, 1518, 1603, 1630, 1660, 1786, 2974, 2997, 3022, 3043, 3051, 3060, 3064, 3065, 3066, 3073, 3102, 3108, 3110, 3116, 3138, 3146, 3175, 3179, 3188, 3202, 3216, 3504, 3591
Zero-point energy: 10.446 eV
Entropy at 298.15 K (vibrations below 60 cm^-1 counted as 60): 672.2 J/(mol K)
Rotational constants (GHz): 0.340, 0.107, 0.102

46
COC(=O)[C@@H]1C[C@H](CN)[C@@H]2CC[C@@H](Sc3ccccn3)[C@]2(Br)C1
H 0.38 -2.23 -1.61
C -2.10 -6.00 -1.86
Br -1.04 -0.18 2.65
N 3.77 2.48 1.60
C -2.23 -4.65 -2.12
O -0.95 4.75 0.65
C -0.83 -1.34 -0.04
H -2.72 -4.30 -3.02
H -2.18 1.10 0.30
C -1.45 -6.39 -0.69
C -0.45 -0.09 0.77
H 3.59 0.35 1.34
H -2.50 -6.73 -2.55
C 1.08 -0.04 0.69
H -1.01 6.06 -0.96
C 3.18 1.30 0.96
H -0.94 1.10 -0.94
H -0.39 -0.74 -2.06
C -1.10 1.14 0.14
C -1.14 -4.07 -0.20
H -0.45 -5.66 1.07
C -0.96 -5.41 0.15
H 1.21 2.46 -0.61
C -0.52 2.44 0.67
H 3.42 1.35 -0.10
H -2.55 5.84 -0.12
H 2.27 -1.02 -0.85
H 1.47 -0.83 1.34
H 3.68 2.40 2.61
C 1.35 -0.44 -0.77
H 1.47 1.37 2.22
H 4.75 2.54 1.40
C 0.12 -1.25 -1.25
C 1.00 2.48 0.46
H -1.88 -1.34 -0.32
H -0.73 2.55 1.74
H -1.23 6.75 0.67
N -1.76 -3.68 -1.32
O -1.72 3.57 -1.10
H -1.33 -7.43 -0.44
H 1.49 0.45 -1.39
S -0.53 -2.86 0.92
C 1.67 1.29 1.15
C -1.15 3.61 -0.04
H 1.42 3.40 0.85
C -1.47 5.93 0.01